# Conformers of N[C@@H](Cl)C(=O)OCS, calculated (gas phase, atoms numbered as in the SMILES, hydrogens last, ±0.004 eV)

| conformer | shape | ΔE (eV) |
| --- | --- | --- |
| 1 | H9-N1-C2-Cl3 56°; N1-C2-C4-O5 -32°; C2-C4-O6-C7 176°; C4-O6-C7-S8 -77°; O6-C7-S8-H14 80° | 0.000 |
| 2 | H9-N1-C2-Cl3 -63°; N1-C2-C4-O5 132°; C2-C4-O6-C7 -179°; C4-O6-C7-S8 -80°; O6-C7-S8-H14 79° | 0.037 |
| 3 | H9-N1-C2-Cl3 -69°; N1-C2-C4-O5 -31°; C2-C4-O6-C7 176°; C4-O6-C7-S8 -174°; O6-C7-S8-H14 -76° | 0.092 |
| 4 | H9-N1-C2-Cl3 -64°; N1-C2-C4-O5 136°; C2-C4-O6-C7 -177°; C4-O6-C7-S8 -176°; O6-C7-S8-H14 -75° | 0.116 |
| 5 | H9-N1-C2-Cl3 -69°; N1-C2-C4-O5 -30°; C2-C4-O6-C7 176°; C4-O6-C7-S8 -179°; O6-C7-S8-H14 -177° | 0.213 |